# Conformers of NCCNC(=O)[C@@H](N)C=O, calculated (isolated molecules, atoms numbered as in the SMILES, hydrogens last, ±0.4 kJ/mol)

conformer  shape                                                                                                                                                     relative energy (kJ/mol)
1          H11-N1-C2-C3 -73°; N1-C2-C3-N4 61°; C2-C3-N4-C5 91°; C3-N4-C5-O6 0°; N4-C5-C7-N8 -5°; hydrogen bond N4-H···N8 2.16 Å; hydrogen bond N8-H···O10 2.16 Å     0.0
2          H11-N1-C2-C3 53°; N1-C2-C3-N4 59°; C2-C3-N4-C5 -99°; C3-N4-C5-O6 1°; N4-C5-C7-N8 -7°; hydrogen bond N4-H···N8 2.15 Å; hydrogen bond N8-H···O10 2.15 Å     0.8
3          H11-N1-C2-C3 -56°; N1-C2-C3-N4 -52°; C2-C3-N4-C5 88°; C3-N4-C5-O6 13°; N4-C5-C7-N8 -8°; hydrogen bond N4-H···N8 2.16 Å; hydrogen bond N8-H···O10 2.16 Å   0.9
4          H11-N1-C2-C3 -172°; N1-C2-C3-N4 -62°; C2-C3-N4-C5 -85°; C3-N4-C5-O6 1°; N4-C5-C7-N8 -7°; hydrogen bond N4-H···N8 2.17 Å; hydrogen bond N8-H···O10 2.15 Å  1.1
5          H11-N1-C2-C3 61°; N1-C2-C3-N4 -178°; C2-C3-N4-C5 84°; C3-N4-C5-O6 2°; N4-C5-C7-N8 -5°; hydrogen bond N4-H···N8 2.16 Å; hydrogen bond N8-H···O10 2.16 Å    3.5